## Bonds broken and formed, computed (isolated molecules, 298.15 K, bond dissociation enthalpies in kJ/mol, ±3 kJ/mol)

O=Cc1cocc1Cc1ccccc1 + Br → Brc1ccccc1 + Cc1cocc1C=O; broken C-C in O=Cc1cocc1Cc1ccccc1 386.2, Br-H in Br 364.7; formed C-Br in Brc1ccccc1 343.3, C-H in Cc1cocc1C=O 381.1; ΔH 750.9 - 724.4 = 26.5 kJ/mol